Conformers (computed, gas phase, atoms numbered as in the SMILES, hydrogens last, from a machine-learned potential, ±0.004 eV):

O=[N+]([O-])CCCBr:

| conformer | shape | relative energy (eV) |
| --- | --- | --- |
| 1 | O1-N2-C4-C5 -122°; N2-C4-C5-C6 62°; C4-C5-C6-Br7 65° | 0.000 |
| 2 | O1-N2-C4-C5 92°; N2-C4-C5-C6 176°; C4-C5-C6-Br7 64° | 0.034 |
| 3 | O1-N2-C4-C5 67°; N2-C4-C5-C6 61°; C4-C5-C6-Br7 177° | 0.036 |
| 4 | O1-N2-C4-C5 -89°; N2-C4-C5-C6 179°; C4-C5-C6-Br7 179° | 0.074 |
| 5 | O1-N2-C4-C5 -143°; N2-C4-C5-C6 88°; C4-C5-C6-Br7 -62° | 0.099 |

NCCOCN:

| conformer | shape | relative energy (eV) |
| --- | --- | --- |
| 1 | H7-N1-C2-C3 -61°; N1-C2-C3-O4 64°; C2-C3-O4-C5 -177°; C3-O4-C5-N6 -179°; O4-C5-N6-H15 -60° | 0.000 |
| 2 | H7-N1-C2-C3 59°; N1-C2-C3-O4 -64°; C2-C3-O4-C5 169°; C3-O4-C5-N6 71°; O4-C5-N6-H15 54° | 0.008 |
| 3 | H7-N1-C2-C3 -62°; N1-C2-C3-O4 -60°; C2-C3-O4-C5 179°; C3-O4-C5-N6 -178°; O4-C5-N6-H15 60° | 0.010 |
| 4 | H7-N1-C2-C3 -169°; N1-C2-C3-O4 -178°; C2-C3-O4-C5 -180°; C3-O4-C5-N6 180°; O4-C5-N6-H15 -60° | 0.062 |
| 5 | H7-N1-C2-C3 54°; N1-C2-C3-O4 -60°; C2-C3-O4-C5 -79°; C3-O4-C5-N6 -174°; O4-C5-N6-H15 56° | 0.066 |

B(C[C@H]1CO1)[C@H]1CO1:

| conformer | shape | relative energy (eV) |
| --- | --- | --- |
| 1 | C6-B1-C2-C3 121°; B1-C2-C3-C4 -140°; C2-B1-C6-C7 -55° | 0.000 |
| 2 | C6-B1-C2-C3 -153°; B1-C2-C3-C4 102°; C2-B1-C6-C7 -50° | 0.058 |
| 3 | C6-B1-C2-C3 -119°; B1-C2-C3-C4 91°; C2-B1-C6-C7 -50° | 0.070 |
| 4 | C6-B1-C2-C3 -3°; B1-C2-C3-C4 89°; C2-B1-C6-C7 128° | 0.071 |

C[N+](C)([O-])CCCC#N:

| conformer | shape | relative energy (eV) |
| --- | --- | --- |
| 1 | C1-N2-C5-C6 77°; N2-C5-C6-C7 83°; C5-C6-C7-C8 61° | 0.000 |
| 2 | C1-N2-C5-C6 175°; N2-C5-C6-C7 -166°; C5-C6-C7-C8 -60° | 0.029 |
| 3 | C1-N2-C5-C6 180°; N2-C5-C6-C7 -68°; C5-C6-C7-C8 -175° | 0.041 |
| 4 | C1-N2-C5-C6 145°; N2-C5-C6-C7 63°; C5-C6-C7-C8 55° | 0.056 |
| 5 | C1-N2-C5-C6 177°; N2-C5-C6-C7 -162°; C5-C6-C7-C8 -175° | 0.097 |

C[Si](C)(C)ON[C@H]1C[C@H]2CCC[C@H]2CS1:

| conformer | shape | relative energy (eV) |
| --- | --- | --- |
| 1 | C1-Si2-O5-N6 -63°; Si2-O5-N6-C7 -120°; O5-N6-C7-C8 -178°; N6 on C7 equatorial; C10 on C9 equatorial; C12 on C13 axial | 0.000 |
| 2 | C1-Si2-O5-N6 -61°; Si2-O5-N6-C7 -138°; O5-N6-C7-C8 76° | 0.019 |
| 3 | C1-Si2-O5-N6 -62°; Si2-O5-N6-C7 138°; O5-N6-C7-C8 -67° | 0.026 |
| 4 | C1-Si2-O5-N6 -178°; Si2-O5-N6-C7 121°; O5-N6-C7-C8 58° | 0.032 |

C[Si](C)(C)ON[C@H]1C[C@H]2CCC[C@@H]2CS1:

| conformer | shape | relative energy (eV) |
| --- | --- | --- |
| 1 | C1-Si2-O5-N6 179°; Si2-O5-N6-C7 -121°; O5-N6-C7-C8 -180°; N6 on C7 equatorial; C10 on C9 equatorial; C12 on C13 equatorial | 0.000 |
| 2 | C1-Si2-O5-N6 180°; Si2-O5-N6-C7 136°; O5-N6-C7-C8 -67°; N6 on C7 equatorial; C10 on C9 equatorial; C12 on C13 equatorial | 0.023 |
| 3 | C1-Si2-O5-N6 -180°; Si2-O5-N6-C7 -137°; O5-N6-C7-C8 72°; N6 on C7 equatorial; C10 on C9 equatorial; C12 on C13 equatorial | 0.027 |
| 4 | C1-Si2-O5-N6 -60°; Si2-O5-N6-C7 138°; O5-N6-C7-C8 161°; N6 on C7 equatorial; C10 on C9 equatorial; C12 on C13 equatorial | 0.049 |